Reaction enthalpies from bond strengths (computed, isolated molecules, 298.15 K, bond dissociation enthalpies in kcal/mol, ±0.5 kcal/mol)

C=Cc1ccc(N)[nH]1 + chlorine (ClCl) → NCl + C=Cc1ccc(Cl)[nH]1; broken N-C in C=Cc1ccc(N)[nH]1 108.8, Cl-Cl in chlorine (ClCl) 57.8; formed N-Cl in NCl 61.3, C-Cl in C=Cc1ccc(Cl)[nH]1 101.7; ΔH 166.6 - 163.0 = 3.6 kcal/mol